Electron affinities of radicals (calculated, gas phase, 298.15 K, from a machine-learned potential, ±0.03 eV)

{"radical": "[O]C(=O)Cc1cc(-c2ccc(Cl)cc2)no1", "anion": "O=C([O-])Cc1cc(-c2ccc(Cl)cc2)no1", "electron_affinity_ev": 4.067}
{"radical": "O=C(O)[CH]c1cc(-c2ccc(Cl)cc2)no1", "anion": "O=C(O)[CH-]c1cc(-c2ccc(Cl)cc2)no1", "electron_affinity_ev": 2.685}
{"radical": "N#C[CH]CCCN[N+](=O)[O-]", "anion": "N#C[CH-]CCCN[N+](=O)[O-]", "electron_affinity_ev": 2.090}